# Reaction energies, calculated (gas phase, 298.15 K, from a machine-learned potential, ±0.03 eV)

| reaction | type | reaction enthalpy (eV) | Gibbs energy of reaction (eV) |
| --- | --- | --- | --- |
| C=CC=CNCC=C + ClCl = C=CC=CNC(Cl)C=C + Cl | chlorination of a saturated carbon | -1.366 | -1.342 |
| C=CC=CNCC=C + [H][H] = C=CC=CNCCC | hydrogenation of the C=C bond | -1.310 | -0.928 |
| C=CC=CNCC=C + Br = C=CCNCC(Br)C=C | addition of hydrogen bromide to the C=C bond | -0.334 | 0.138 |
| C=CC=CNCC=C + C = C=C + C=CCNC=CC | exchange of groups with methane | 0.447 | 0.403 |
| C=CC=CNCC=C + O = C=CC=CNCCCO | addition of water to the C=C bond | -0.434 | 0.083 |
| C=CC=CNCC=C + C=CC=C = C=CC=CNCC1CC=CCC1 | Diels-Alder reaction with 1,3-butadiene | -1.725 | -1.075 |
| C=CC=CNCC=C + C=CC=C = C=CCNC=CC1CC=CCC1 | Diels-Alder reaction with 1,3-butadiene | -1.496 | -0.863 |
| C=CC=CNCC=C + BrBr = C=CCNC=CC(Br)CBr | addition of bromine to the C=C bond | -1.127 | -0.626 |
| C=Cc1cc(OC)cc(S(C)(=O)=O)c1 + ClCl = C=Cc1cc(S(C)(=O)=O)cc(OC)c1Cl + Cl | chlorination of the aromatic ring | -1.149 | -1.117 |
| C=Cc1cc(OC)cc(S(C)(=O)=O)c1 + Br = COc1cc(CCBr)cc(S(C)(=O)=O)c1 | addition of hydrogen bromide to the C=C bond | -0.656 | -0.162 |
| C=Cc1cc(OC)cc(S(C)(=O)=O)c1 + Br = COc1cc(C(C)Br)cc(S(C)(=O)=O)c1 | addition of hydrogen bromide to the C=C bond | -0.709 | -0.226 |
| C=Cc1cc(OC)cc(S(C)(=O)=O)c1 + ClCl = C=Cc1cc(OC)cc(S(C)(=O)=O)c1Cl + Cl | chlorination of the aromatic ring | -1.050 | -1.006 |
| C=Cc1cc(OC)cc(S(C)(=O)=O)c1 + Cl = COc1cc(CCCl)cc(S(C)(=O)=O)c1 | addition of hydrogen chloride to the C=C bond | -0.558 | -0.077 |
| C=Cc1cc(OC)cc(S(C)(=O)=O)c1 + C=CC=C = COc1cc(C2CC=CCC2)cc(S(C)(=O)=O)c1 | Diels-Alder reaction with 1,3-butadiene | -1.647 | -0.996 |
| C=Cc1cc(OC)cc(S(C)(=O)=O)c1 + Cl = COc1cc(C(C)Cl)cc(S(C)(=O)=O)c1 | addition of hydrogen chloride to the C=C bond | -0.614 | -0.139 |
| C=Cc1cc(OC)cc(S(C)(=O)=O)c1 + O[N+](=O)[O-] = C=Cc1cc(OC)cc(S(C)(=O)=O)c1[N+](=O)[O-] + O | nitration of the aromatic ring with nitric acid | -0.937 | -0.852 |
| C=CC(CF)OC(C)=O + BrBr = CC(=O)OC(CF)C(Br)CBr | addition of bromine to the C=C bond | -1.252 | -0.730 |
| C=CC(CF)OC(C)=O + O = C=CC(O)CF + CC(=O)O | hydrolysis of the C(=O)-O bond | 0.065 | 0.026 |
| C=CC(CF)OC(C)=O + O = CC(=O)OC(CF)CCO | addition of water to the C=C bond | -0.520 | 0.013 |
| C=CC(CF)OC(C)=O + ClCl = C=CC(Cl)(CF)OC(C)=O + Cl | chlorination of a saturated carbon | -1.163 | -1.107 |
| C=CC(CF)OC(C)=O + Br = CC(=O)OC(CF)C(C)Br | addition of hydrogen bromide to the C=C bond | -0.833 | -0.338 |
| C=CC(CF)OC(C)=O + [H][H] = CCC(CF)OC(C)=O | hydrogenation of the C=C bond | -1.392 | -1.007 |
| C=CC(CF)OC(C)=O + Cl = CC(=O)OC(CF)CCCl | addition of hydrogen chloride to the C=C bond | -0.679 | -0.217 |
| C=CC(CF)OC(C)=O + C=CC=C = CC(=O)OC(CF)C1CC=CCC1 | Diels-Alder reaction with 1,3-butadiene | -1.785 | -1.124 |